Conformers (computed, gas phase, atoms numbered as in the SMILES, hydrogens last, machine-learned potential, ±0.4 kJ/mol)

C[C@H]1CSCCN[C@H]1/C=N/c1cc[nH]n1

conformer: shape, relative energy (kJ/mol)
1: N7-C8-C9-N10 -5°; C9-N10-C11-C12 153°; hydrogen bond N7-H···N10 2.14 Å, 0.00
2: N7-C8-C9-N10 -4°; C9-N10-C11-C12 -155°; hydrogen bond N7-H···N10 2.14 Å, 0.49
3: N7-C8-C9-N10 -7°; C9-N10-C11-C12 -158°; hydrogen bond N7-H···N10 2.13 Å, 13.65
4: N7-C8-C9-N10 -152°; C9-N10-C11-C12 -150°, 17.26
5: N7-C8-C9-N10 -11°; C9-N10-C11-C12 -152°, 23.51

C[C@H]1CSCCN[C@H]1/C=N\c1cc[nH]n1

1: N7-C8-C9-N10 -137°; C9-N10-C11-C12 142°, 0.00
2: N7-C8-C9-N10 -87°; C9-N10-C11-C12 -142°; hydrogen bond N7-H···N15 2.25 Å, 8.27
3: N7-C8-C9-N10 -56°; C9-N10-C11-C12 130°, 10.90
4: N7-C8-C9-N10 -95°; C9-N10-C11-C12 -137°, 11.10
5: N7-C8-C9-N10 -46°; C9-N10-C11-C12 141°; hydrogen bond N7-H···N15 2.29 Å, 12.80

C[C@H]1CSCCN[C@@H]1/C=N/c1cc[nH]n1

1: N7-C8-C9-N10 7°; C9-N10-C11-C12 152°; hydrogen bond N7-H···N10 2.10 Å, 0.00
2: N7-C8-C9-N10 10°; C9-N10-C11-C12 -153°; hydrogen bond N7-H···N10 2.10 Å, 0.01
3: N7-C8-C9-N10 132°; C9-N10-C11-C12 -153°, 10.78
4: N7-C8-C9-N10 134°; C9-N10-C11-C12 152°, 16.06

C[C@H]1CSCCN[C@@H]1/C=N\c1cc[nH]n1

1: N7-C8-C9-N10 97°; C9-N10-C11-C12 136°, 0.00
2: N7-C8-C9-N10 126°; C9-N10-C11-C12 133°, 9.72
3: N7-C8-C9-N10 -80°; C9-N10-C11-C12 -138°; hydrogen bond N7-H···N15 2.17 Å, 10.04
4: N7-C8-C9-N10 93°; C9-N10-C11-C12 135°, 11.65
5: N7-C8-C9-N10 95°; C9-N10-C11-C12 133°, 14.74

C[C@H]1CSCN([P@](C)CP(C)C)C1

1: C5-N6-P7-C8 42°; N6-P7-C9-P10 -89°; P7-C9-P10-C11 43°; C1 on C2 equatorial; P7 on N6 equatorial, 0.00
2: C5-N6-P7-C8 52°; N6-P7-C9-P10 -61°; P7-C9-P10-C11 -72°, 12.95
3: C5-N6-P7-C8 44°; N6-P7-C9-P10 -60°; P7-C9-P10-C11 -166°, 14.27
4: C5-N6-P7-C8 43°; N6-P7-C9-P10 -175°; P7-C9-P10-C11 178°, 14.31
5: C5-N6-P7-C8 -114°; N6-P7-C9-P10 -86°; P7-C9-P10-C11 79°, 17.27

C[C@H]1CSCN([P@@](C)CP(C)C)C1

1: C5-N6-P7-C8 -42°; N6-P7-C9-P10 177°; P7-C9-P10-C11 -75°; C1 on C2 equatorial; P7 on N6 axial, 0.00
2: C5-N6-P7-C8 -42°; N6-P7-C9-P10 83°; P7-C9-P10-C11 62°; C1 on C2 equatorial; P7 on N6 axial, 2.64
3: C5-N6-P7-C8 -60°; N6-P7-C9-P10 178°; P7-C9-P10-C11 -76°; C1 on C2 equatorial; P7 on N6 equatorial, 3.46
4: C5-N6-P7-C8 -43°; N6-P7-C9-P10 171°; P7-C9-P10-C11 -172°; C1 on C2 equatorial; P7 on N6 axial, 7.67
5: C5-N6-P7-C8 35°; N6-P7-C9-P10 -180°; P7-C9-P10-C11 -76°; C1 on C2 equatorial; P7 on N6 axial, 14.08